# Enthalpies of homolysis of CC(=O)[SiH3], computed (isolated molecules, 298.15 K, ±0.4 kcal/mol)

| bond | radicals formed | enthalpy of homolysis (kcal/mol) |
| --- | --- | --- |
| C-H | [CH2]C(=O)[SiH3] + hydrogen atom ([H]) | 94.6 |
| Si-H | CC(=O)[SiH2] + hydrogen atom ([H]) | 89.0 |
| C-C | methyl radical ([CH3]) + O=[C][SiH3] | 75.3 |
| C-Si | acetyl radical (C[C]=O) + [SiH3] | 69.8 |